# Effects of one substituent, calculated (gas phase, 298.15 K, machine-learned potential, ±0.5 kcal/mol)

## Bond dissociation enthalpy

| substituent | molecule | product | bond dissociation enthalpy (kcal/mol) |
| --- | --- | --- | --- |
| silyl | CCC=C=C[SiH3] | CCC=C=[C][SiH3] + [H] | 82.9 |
| 4-methylphenyl | CCC=C=Cc1ccc(C)cc1 | CCC=C=[C]c1ccc(C)cc1 + [H] | 86.5 |
| ethyl | CCC=C=CCC | CC[C]=C=CCC + [H] | 87.9 |
| methylthio | CCC=C=CSC | CCC=C=[C]SC + [H] | 89.0 |
| H | C=C=CCC | [CH]=C=CCC + [H] | 90.0 |
| chloro | CCC=C=CCl | CCC=C=[C]Cl + [H] | 94.9 |
| trifluoromethoxy | CCC=C=COC(F)(F)F | CCC=C=[C]OC(F)(F)F + [H] | 100.6 |

## Deprotonation enthalpy

| substituent | molecule | product | deprotonation enthalpy (kcal/mol) |
| --- | --- | --- | --- |
| formyl | NC(C=O)C(=O)OCC(F)(F)F | N[C-](C=O)C(=O)OCC(F)(F)F | 330.2 |
| ethynyl | C#CC(N)C(=O)OCC(F)(F)F | C#C[C-](N)C(=O)OCC(F)(F)F | 344.2 |
| methylthio | CSC(N)C(=O)OCC(F)(F)F | CS[C-](N)C(=O)OCC(F)(F)F | 353.7 |
| H | NCC(=O)OCC(F)(F)F | N[CH-]C(=O)OCC(F)(F)F | 361.3 |
| ethyl | CCC(N)C(=O)OCC(F)(F)F | CC[C-](N)C(=O)OCC(F)(F)F | 361.4 |
| amino | NC(N)C(=O)OCC(F)(F)F | N[C-](N)C(=O)OCC(F)(F)F | 362.8 |
| methyl | CC(N)C(=O)OCC(F)(F)F | C[C-](N)C(=O)OCC(F)(F)F | 363.1 |
| fluoro | NC(F)C(=O)OCC(F)(F)F | N[C-](F)C(=O)OCC(F)(F)F | 365.3 |